Geometry and vibrations (computed, gas phase, Å, at the energy minimum)

C=C(NO)[C@]12N[C@H]1C[C@@]2(B(O)O)C(F)(F)F, C7H10BF3N2O3:

26
C7H10BF3N2O3
F -1.380 -0.218 2.353
H 0.570 2.712 -0.390
N -1.465 0.226 -1.540
O 1.395 0.525 2.580
C -0.312 2.084 -0.450
H 1.212 -3.418 -2.552
C 0.186 -1.447 -0.678
H -1.211 2.701 -0.426
C -1.404 0.884 1.578
H -2.261 0.668 -1.098
H 1.032 -3.120 0.270
C -0.377 -0.084 -0.610
H 0.616 -1.683 1.364
C -0.286 1.063 -1.582
F -1.325 1.937 2.409
H 0.618 0.303 3.093
F -2.625 0.928 1.025
O 0.393 -3.325 -2.060
H -0.669 -1.713 -2.451
H 0.279 1.121 -2.498
C -0.279 0.901 0.581
N 0.217 -1.920 -2.002
B 1.160 0.830 1.277
H 3.052 1.031 0.945
O 2.218 1.133 0.482
C 0.645 -2.120 0.380

Frequencies (harmonic, cm-1): 51, 56, 65, 87, 118, 148, 162, 167, 202, 277, 282, 304, 313, 334, 352, 358, 378, 443, 453, 514, 525, 535, 565, 575, 612, 640, 670, 692, 734, 751, 814, 838, 848, 861, 878, 940, 976, 1020, 1024, 1035, 1044, 1048, 1062, 1070, 1119, 1140, 1169, 1183, 1199, 1213, 1258, 1300, 1323, 1341, 1378, 1388, 1429, 1440, 1460, 1492, 1499, 1712, 3072, 3159, 3191, 3217, 3285, 3508, 3536, 3828, 3857, 3883
Zero-point energy: 498.9 kJ/mol
Entropy at 298.15 K (vibrations below 60 cm^-1 counted as 60): 516.0 J/(mol K)
Rotational constants (GHz): 0.766, 0.430, 0.393

C#C[C@H]1CN[C@]2(S(=O)(=O)Nc3ccccc3NC)CCCC[C@@H]2C1, C18H25N3O2S:

49
C18H25N3O2S
H 2.161 -3.710 0.224
H 3.447 -0.554 -0.998
H -0.180 -3.839 -0.643
H -0.802 -2.032 1.734
C -0.964 -2.363 0.702
O 0.196 -0.330 -2.894
H 1.618 -2.650 1.504
C -2.339 2.031 -0.307
H -1.922 1.018 -3.526
H 1.650 -2.102 -1.492
N -1.537 2.371 0.780
C 3.126 -1.219 -0.200
C 1.707 -1.740 -0.461
H -2.778 3.536 1.993
C 4.553 0.078 1.349
C 3.213 -0.460 1.130
C -2.447 1.299 -2.625
H -1.995 -2.713 0.651
H -5.552 1.735 -1.354
C 0.631 -0.633 -0.310
H -4.414 1.024 -3.438
H 3.813 -2.066 -0.178
N -0.290 1.707 -1.557
H 6.621 0.954 1.657
C -1.709 1.655 -1.509
H 2.169 1.158 2.122
H -1.494 -0.410 -0.055
H -0.109 -4.321 1.047
S 0.708 0.440 -1.806
O 2.012 1.024 -1.876
C 5.651 0.547 1.515
C -3.838 1.307 -2.569
C 0.015 -3.475 0.370
H -1.397 2.799 2.797
H 2.470 1.416 0.406
C -3.734 2.069 -0.278
C 1.431 -2.935 0.465
C -2.172 2.633 2.053
H -2.815 1.813 2.393
C 2.181 0.673 1.146
H -1.029 -1.576 -1.280
H 2.988 -1.141 1.955
N 0.813 0.225 0.860
C -4.472 1.707 -1.402
H -4.247 2.364 0.625
H -0.724 1.765 0.858
H 0.133 2.404 -0.959
H 0.444 -0.270 1.663
C -0.792 -1.213 -0.281

Frequencies (harmonic, cm-1): 26, 37, 56, 58, 100, 111, 122, 128, 148, 164, 179, 194, 218, 238, 240, 262, 270, 290, 308, 318, 331, 346, 349, 385, 406, 426, 447, 461, 465, 494, 496, 504, 506, 547, 559, 573, 580, 608, 635, 641, 647, 652, 694, 713, 743, 760, 769, 814, 822, 830, 866, 873, 881, 893, 900, 924, 938, 946, 957, 987, 999, 1003, 1021, 1045, 1057, 1060, 1085, 1091, 1115, 1121, 1122, 1130, 1154, 1161, 1170, 1177, 1179, 1186, 1198, 1212, 1228, 1268, 1290, 1298, 1301, 1311, 1319, 1326, 1333, 1348, 1351, 1370, 1375, 1376, 1386, 1392, 1398, 1404, 1416, 1437, 1465, 1480, 1486, 1492, 1492, 1493, 1500, 1502, 1506, 1511, 1520, 1532, 1575, 1642, 1658, 2171, 2989, 3006, 3019, 3030, 3035, 3038, 3057, 3066, 3070, 3076, 3083, 3083, 3086, 3120, 3127, 3133, 3133, 3186, 3203, 3211, 3219, 3426, 3462, 3511, 3556
Zero-point energy: 1094.6 kJ/mol
Entropy at 298.15 K (vibrations below 60 cm^-1 counted as 60): 636.0 J/(mol K)
Rotational constants (GHz): 0.380, 0.164, 0.156

C#C[C@H]1CN[C@@]2(S(=O)(=O)Nc3ccccc3NC)CCCC[C@H]2C1, C18H25N3O2S:

49
C18H25N3O2S
H -1.343 2.772 0.964
H -4.064 -0.729 -2.337
N 2.028 -2.030 -0.348
H -1.768 1.002 -3.266
C -2.692 0.028 2.444
H -0.137 -0.710 -2.430
H -4.042 0.987 -2.684
C -3.320 0.470 -0.709
C 3.546 -1.330 1.429
H 4.819 -0.549 2.957
O 0.370 2.014 -2.561
C -1.649 0.997 2.093
H 0.207 -1.046 0.234
C -2.115 0.039 -2.893
H -2.190 -0.621 -3.758
C -3.479 0.183 -2.207
N -0.503 -0.352 0.427
H -0.099 -0.469 2.443
C -2.075 1.318 -0.438
S 0.537 1.564 -1.209
N 1.859 0.544 -1.287
C -3.546 -0.757 2.775
C -0.341 0.304 1.715
H -1.462 1.603 2.983
H -4.300 -1.450 3.053
C -1.080 -0.510 -1.920
C 2.666 0.286 -0.128
C -0.838 0.430 -0.721
C 2.367 -3.426 -0.157
H -3.237 -0.460 -0.147
H -4.200 0.987 -0.323
C 4.216 -0.309 2.093
H 2.372 0.801 -2.121
C 3.349 1.296 0.536
O 0.726 2.529 -0.164
C 4.124 1.006 1.653
H -3.044 2.364 1.165
H 1.818 -1.771 -1.299
C 2.758 -1.048 0.310
H 3.250 2.310 0.179
H -2.071 2.140 -1.161
H 2.108 -3.744 0.852
H 3.429 -3.631 -0.322
H 1.781 -4.021 -0.852
H 0.462 1.048 1.724
H 4.649 1.796 2.169
C -2.056 1.950 0.959
H -1.430 -1.455 -1.498
H 3.638 -2.347 1.782

Frequencies (harmonic, cm-1): 30, 37, 57, 77, 94, 105, 113, 126, 151, 160, 177, 186, 198, 216, 232, 248, 263, 276, 298, 308, 325, 334, 355, 382, 401, 405, 430, 449, 461, 479, 516, 537, 544, 557, 561, 564, 584, 617, 634, 635, 642, 659, 669, 721, 730, 749, 764, 784, 803, 808, 847, 860, 870, 879, 889, 912, 933, 947, 962, 966, 988, 992, 1024, 1037, 1060, 1061, 1087, 1104, 1117, 1127, 1131, 1138, 1154, 1156, 1176, 1178, 1185, 1190, 1200, 1221, 1230, 1262, 1280, 1292, 1294, 1300, 1309, 1314, 1336, 1338, 1347, 1358, 1367, 1370, 1380, 1385, 1393, 1396, 1403, 1415, 1462, 1468, 1490, 1491, 1496, 1499, 1502, 1509, 1512, 1520, 1530, 1544, 1552, 1637, 1653, 2166, 3010, 3017, 3021, 3037, 3042, 3044, 3056, 3059, 3062, 3074, 3090, 3091, 3098, 3105, 3114, 3115, 3140, 3186, 3204, 3211, 3219, 3463, 3506, 3536, 3587
Zero-point energy: 1093.0 kJ/mol
Entropy at 298.15 K (vibrations below 60 cm^-1 counted as 60): 639.7 J/(mol K)
Rotational constants (GHz): 0.342, 0.189, 0.172

CN[C@H](CO)N(CC=O)c1n[nH]c(C#N)n1, C8H12N6O2:

28
C8H12N6O2
C -1.029 1.328 1.397
C 2.859 0.359 -0.460
H -1.880 -2.044 0.314
H -0.334 -2.751 -0.132
C -1.635 0.722 -2.242
C -0.523 -2.305 1.926
H -2.116 2.686 0.607
C 3.938 1.240 -0.760
H -0.292 1.739 -1.094
O -2.036 2.314 1.492
H -2.257 0.059 0.202
H 3.889 -1.468 -0.152
H -1.089 0.702 2.283
N -1.227 1.361 -1.001
H -0.031 1.775 1.358
N 1.845 -1.533 0.054
H -0.806 -3.332 2.220
H -2.670 0.392 -2.153
H -1.020 -0.145 -2.505
N 1.578 0.679 -0.403
H -1.581 1.444 -3.053
O -0.041 -1.539 2.718
N 3.034 -0.942 -0.199
C -0.802 -1.969 0.474
C 0.994 -0.512 -0.082
N 4.839 1.924 -1.002
N -0.351 -0.673 0.050
C -1.254 0.488 0.144

Frequencies (harmonic, cm-1): 39, 49, 68, 83, 84, 116, 126, 146, 151, 179, 189, 229, 254, 271, 324, 338, 393, 437, 459, 501, 507, 532, 535, 561, 619, 687, 700, 732, 763, 801, 832, 890, 926, 979, 1033, 1047, 1072, 1084, 1099, 1132, 1164, 1173, 1186, 1204, 1220, 1272, 1300, 1325, 1336, 1373, 1382, 1385, 1400, 1408, 1446, 1448, 1460, 1491, 1500, 1513, 1523, 1543, 1560, 1615, 1797, 2298, 2925, 2997, 3030, 3031, 3055, 3080, 3082, 3131, 3139, 3526, 3670, 3774
Zero-point energy: 578.6 kJ/mol
Entropy at 298.15 K (vibrations below 60 cm^-1 counted as 60): 536.1 J/(mol K)
Rotational constants (GHz): 0.659, 0.404, 0.323

C[Si](C)(C)C[C@H](C(=O)O)c1ccc(C#N)cc1, C13H17NO2Si:

34
C13H17NO2Si
C -0.074 -4.780 -0.196
C 2.120 1.755 -0.900
C -0.161 -1.333 -1.586
O -3.455 1.165 0.036
C 1.670 2.840 1.927
H -1.162 1.297 1.340
H -0.873 2.660 0.296
H 1.819 2.692 -1.369
C -1.181 -2.738 0.585
C -1.459 -1.389 0.438
H 0.742 -3.193 -2.176
H 1.552 -0.989 0.753
C 0.128 -2.684 -1.448
C -0.378 -3.387 -0.355
C -2.691 1.028 -0.883
H -0.741 1.165 -1.687
H 1.923 0.946 -1.605
C 1.724 -0.166 1.447
C -1.195 0.819 -0.758
H 2.786 -0.158 1.701
H 1.415 3.823 1.528
H 0.231 -0.787 -2.434
H -2.084 -0.886 1.164
C -0.941 -0.670 -0.641
O -3.091 1.009 -2.169
H 1.167 -0.378 2.361
Si 1.229 1.483 0.722
C -0.632 1.601 0.433
H -1.578 -3.293 1.423
H 3.199 1.795 -0.743
H -4.053 1.103 -2.158
N 0.172 -5.903 -0.063
H 1.135 2.715 2.870
H 2.738 2.837 2.149

Frequencies (harmonic, cm-1): 30, 36, 41, 60, 72, 94, 118, 129, 146, 157, 164, 175, 182, 203, 207, 224, 245, 270, 307, 344, 398, 408, 454, 521, 549, 564, 588, 613, 645, 652, 660, 676, 696, 702, 705, 728, 746, 775, 795, 805, 848, 856, 859, 864, 883, 895, 942, 979, 995, 1040, 1054, 1122, 1142, 1178, 1198, 1210, 1223, 1237, 1288, 1290, 1294, 1297, 1315, 1330, 1366, 1403, 1447, 1455, 1458, 1459, 1461, 1471, 1473, 1477, 1545, 1612, 1658, 1812, 2281, 3022, 3025, 3027, 3027, 3070, 3085, 3106, 3108, 3108, 3110, 3112, 3118, 3184, 3191, 3210, 3211, 3764
Zero-point energy: 712.3 kJ/mol
Entropy at 298.15 K (vibrations below 60 cm^-1 counted as 60): 597.9 J/(mol K)
Rotational constants (GHz): 0.509, 0.303, 0.226